# Calculated heats of reaction (gas phase, 298.15 K, from a machine-learned potential, ±3 kJ/mol)

{"reaction": "Nc1cc(Br)[nH]n1 + O[N+](=O)[O-] (nitric acid) -> Nc1n[nH]c(Br)c1[N+](=O)[O-] + O (water)", "delta_h_kj_per_mol": -120.0, "gibbs_energy_of_reaction_kj_per_mol": -112.6}
{"reaction": "Nc1cc(Br)[nH]n1 + Cl (hydrogen chloride) -> Nc1cc(Cl)[nH]n1 + Br (hydrogen bromide)", "delta_h_kj_per_mol": 5.0, "gibbs_energy_of_reaction_kj_per_mol": 5.0}
{"reaction": "Nc1cc(CF)n[nH]1 + ClCl (chlorine) -> Nc1cc(C(F)Cl)n[nH]1 + Cl (hydrogen chloride)", "delta_h_kj_per_mol": -126.7, "gibbs_energy_of_reaction_kj_per_mol": -123.6}
{"reaction": "Nc1cc(CF)n[nH]1 + C (methane) -> CF (fluoromethane) + Cc1cc(N)[nH]n1", "delta_h_kj_per_mol": 15.8, "gibbs_energy_of_reaction_kj_per_mol": 10.4}
{"reaction": "Nc1cc(Cl)[nH]n1 + ClCl (chlorine) -> Nc1n[nH]c(Cl)c1Cl + Cl (hydrogen chloride)", "delta_h_kj_per_mol": -108.7, "gibbs_energy_of_reaction_kj_per_mol": -107.3}
{"reaction": "Nc1cc(Cl)[nH]n1 + O[N+](=O)[O-] (nitric acid) -> Nc1n[nH]c(Cl)c1[N+](=O)[O-] + O (water)", "delta_h_kj_per_mol": -118.9, "gibbs_energy_of_reaction_kj_per_mol": -111.6}
{"reaction": "Nc1cc(Cl)n[nH]1 + ClCl (chlorine) -> Nc1[nH]nc(Cl)c1Cl + Cl (hydrogen chloride)", "delta_h_kj_per_mol": -109.5, "gibbs_energy_of_reaction_kj_per_mol": -107.6}
{"reaction": "Nc1cc(Cl)n[nH]1 + O[N+](=O)[O-] (nitric acid) -> Nc1[nH]nc(Cl)c1[N+](=O)[O-] + O (water)", "delta_h_kj_per_mol": -124.2, "gibbs_energy_of_reaction_kj_per_mol": -116.0}
{"reaction": "Nc1cc(O)[nH]n1 + ClCl (chlorine) -> Nc1n[nH]c(O)c1Cl + Cl (hydrogen chloride)", "delta_h_kj_per_mol": -114.7, "gibbs_energy_of_reaction_kj_per_mol": -112.9}
{"reaction": "Nc1cc(O)[nH]n1 + O[N+](=O)[O-] (nitric acid) -> Nc1n[nH]c(O)c1[N+](=O)[O-] + O (water)", "delta_h_kj_per_mol": -160.2, "gibbs_energy_of_reaction_kj_per_mol": -149.6}
{"reaction": "O=C(O)c1cc[nH]n1 + ClCl (chlorine) -> O=C(O)c1cc(Cl)[nH]n1 + Cl (hydrogen chloride)", "delta_h_kj_per_mol": -105.8, "gibbs_energy_of_reaction_kj_per_mol": -104.3}
{"reaction": "O=C(O)c1cc[nH]n1 + CO (methanol) -> COC(=O)c1cc[nH]n1 + O (water)", "delta_h_kj_per_mol": -17.3, "gibbs_energy_of_reaction_kj_per_mol": -13.5}
{"reaction": "O=C(O)c1ccn[nH]1 + O[N+](=O)[O-] (nitric acid) -> O=C(O)c1cc([N+](=O)[O-])n[nH]1 + O (water)", "delta_h_kj_per_mol": -103.3, "gibbs_energy_of_reaction_kj_per_mol": -98.3}
{"reaction": "O=C(O)c1ccn[nH]1 + CO (methanol) -> COC(=O)c1ccn[nH]1 + O (water)", "delta_h_kj_per_mol": -21.7, "gibbs_energy_of_reaction_kj_per_mol": -17.2}
{"reaction": "O=Cc1cc(F)n[nH]1 + [H][H] (hydrogen) -> OCc1cc(F)n[nH]1", "delta_h_kj_per_mol": -63.5, "gibbs_energy_of_reaction_kj_per_mol": -29.1}
{"reaction": "O=Cc1cc(F)n[nH]1 + O (water) -> OC(O)c1cc(F)n[nH]1", "delta_h_kj_per_mol": -19.3, "gibbs_energy_of_reaction_kj_per_mol": 27.0}